Conformers (calculated, isolated molecules, atoms numbered as in the SMILES, hydrogens last, ±0.4 kJ/mol)

OC(O)(COc1ccccc1)c1ccncc1:

conformer: shape | ΔE (kJ/mol)
1: H18-O1-C2-O3 -54°; O1-C2-O3-H19 -71°; O1-C2-C4-O5 71°; C2-C4-O5-C6 -179°; C4-O5-C6-C7 -1° | 0.00
2: H18-O1-C2-O3 75°; O1-C2-O3-H19 -75°; O1-C2-C4-O5 62°; C2-C4-O5-C6 180°; C4-O5-C6-C7 0° | 1.36
3: H18-O1-C2-O3 74°; O1-C2-O3-H19 51°; O1-C2-C4-O5 46°; C2-C4-O5-C6 108°; C4-O5-C6-C7 155° | 2.17
4: H18-O1-C2-O3 63°; O1-C2-O3-H19 61°; O1-C2-C4-O5 -57°; C2-C4-O5-C6 178°; C4-O5-C6-C7 6° | 7.74

C#CCC[C@@H](CN)OC(F)(F)F:

1: C2-C3-C4-C5 -65°; C3-C4-C5-C6 172°; C4-C5-C6-N7 59°; C5-C6-N7-H21 56°; C4-C5-O8-C9 134° | 0.00
2: C2-C3-C4-C5 55°; C3-C4-C5-C6 64°; C4-C5-C6-N7 179°; C5-C6-N7-H21 61°; C4-C5-O8-C9 105° | 0.83
3: C2-C3-C4-C5 -178°; C3-C4-C5-C6 177°; C4-C5-C6-N7 58°; C5-C6-N7-H21 -175°; C4-C5-O8-C9 134° | 1.93
4: C2-C3-C4-C5 -179°; C3-C4-C5-C6 179°; C4-C5-C6-N7 -64°; C5-C6-N7-H21 -158°; C4-C5-O8-C9 134° | 2.85
5: C2-C3-C4-C5 -178°; C3-C4-C5-C6 177°; C4-C5-C6-N7 63°; C5-C6-N7-H21 -60°; C4-C5-O8-C9 171° | 5.92

N#CCCSSCc1ccc(N)cc1:

1: C2-C3-C4-S5 171°; C3-C4-S5-S6 -52°; C4-S5-S6-C7 -79°; S5-S6-C7-C8 61°; S6-C7-C8-C9 63° | 0.00
2: C2-C3-C4-S5 173°; C3-C4-S5-S6 -52°; C4-S5-S6-C7 -82°; S5-S6-C7-C8 57°; S6-C7-C8-C9 66° | 4.67
3: C2-C3-C4-S5 -166°; C3-C4-S5-S6 156°; C4-S5-S6-C7 -85°; S5-S6-C7-C8 59°; S6-C7-C8-C9 -98° | 5.29
4: C2-C3-C4-S5 -179°; C3-C4-S5-S6 -74°; C4-S5-S6-C7 107°; S5-S6-C7-C8 -66°; S6-C7-C8-C9 103° | 8.41
5: C2-C3-C4-S5 65°; C3-C4-S5-S6 57°; C4-S5-S6-C7 87°; S5-S6-C7-C8 -59°; S6-C7-C8-C9 103° | 8.41